**Tautomers, calculated (gas phase, 298.15 K, ±0.011 to 0.03 eV)**

tautomer A: tautomer B | ΔH (A to B) (eV) | ΔG (A to B) (eV)
N=C(S)NCO: NC(=S)NCO | -0.465 | -0.458
NC(S)=NCO: NC(=S)NCO | -0.568 | -0.562
N=C(S)NOc1ccccc1: NC(=S)NOc1ccccc1 | -0.581 | -0.559
NC(S)=NOc1ccccc1: NC(=S)NOc1ccccc1 | -0.177 | -0.159
NC(S)=N[N+](=O)[O-]: NC(=S)N[N+](=O)[O-] | -0.250 | -0.244
N=C(S)N[N+](=O)[O-]: NC(=S)N[N+](=O)[O-] | -0.624 | -0.623
NC(S)=N[SiH3]: NC(=S)N[SiH3] | -0.530 | -0.488
N=C(S)N[SiH3]: NC(=S)N[SiH3] | -0.491 | -0.448
N=C(S)Nc1ccc(C(F)(F)F)cc1: NC(=S)Nc1ccc(C(F)(F)F)cc1 | -0.450 | -0.430
NC(S)=Nc1ccc(C(F)(F)F)cc1: NC(=S)Nc1ccc(C(F)(F)F)cc1 | -0.292 | -0.276
N=C(S)Nc1ccc(N)cc1: NC(=S)Nc1ccc(N)cc1 | -0.562 | -0.550
NC(S)=Nc1ccc(N)cc1: NC(=S)Nc1ccc(N)cc1 | -0.393 | -0.387